Computed bond dissociation enthalpy by substituent (isolated molecules, 298.15 K, from a machine-learned potential, ±2 kJ/mol):

substituent,molecule,product,bond dissociation enthalpy (kJ/mol)
dimethylamino,CN(C)[SiH2]OCCc1ccccc1,CN(C)[SiH2]O[CH]Cc1ccccc1 + [H],399
4-aminophenyl,Nc1ccc([SiH2]OCCc2ccccc2)cc1,Nc1ccc([SiH2]O[CH]Cc2ccccc2)cc1 + [H],402
aminomethyl,NC[SiH2]OCCc1ccccc1,NC[SiH2]O[CH]Cc1ccccc1 + [H],402
H,[SiH3]OCCc1ccccc1,[SiH3]O[CH]Cc1ccccc1 + [H],402
chloromethyl,ClC[SiH2]OCCc1ccccc1,ClC[SiH2]O[CH]Cc1ccccc1 + [H],403
methoxycarbonyl,COC(=O)[SiH2]OCCc1ccccc1,COC(=O)[SiH2]O[CH]Cc1ccccc1 + [H],406
mercapto,S[SiH2]OCCc1ccccc1,S[SiH2]O[CH]Cc1ccccc1 + [H],406
chloro,Cl[SiH2]OCCc1ccccc1,Cl[SiH2]O[CH]Cc1ccccc1 + [H],408

substituent,molecule,product,bond dissociation enthalpy (kJ/mol)
silyl,C=Cc1ccc([SiH3])cc1,C=Cc1c[c]c([SiH3])cc1 + [H],465
tert-butyl,C=Cc1ccc(C(C)(C)C)cc1,C=Cc1c[c]c(C(C)(C)C)cc1 + [H],465
vinyl,C=Cc1ccc(C=C)cc1,C=Cc1[c]cc(C=C)cc1 + [H],469
methyl,C=Cc1ccc(C)cc1,C=Cc1c[c]c(C)cc1 + [H],471
benzyl,C=Cc1ccc(Cc2ccccc2)cc1,C=Cc1c[c]c(Cc2ccccc2)cc1 + [H],472
mercapto,C=Cc1ccc(S)cc1,C=Cc1c[c]c(S)cc1 + [H],472
acetoxy,C=Cc1ccc(OC(C)=O)cc1,C=Cc1c[c]c(OC(C)=O)cc1 + [H],475
methoxycarbonyl,C=Cc1ccc(C(=O)OC)cc1,C=Cc1c[c]c(C(=O)OC)cc1 + [H],475
chloro,C=Cc1ccc(Cl)cc1,C=Cc1c[c]c(Cl)cc1 + [H],478
cyano,C=Cc1ccc(C#N)cc1,C=Cc1c[c]c(C#N)cc1 + [H],479
hydroxy,C=Cc1ccc(O)cc1,C=Cc1c[c]c(O)cc1 + [H],480

substituent,molecule,product,bond dissociation enthalpy (kJ/mol)
isopropyl,CC(C)N1CCC(CO)CC1=O,CC(C)N1C[CH]C(CO)CC1=O + [H],413
acetyl,CC(=O)N1CCC(CO)CC1=O,CC(=O)N1C[CH]C(CO)CC1=O + [H],413
carbamoyl,NC(=O)N1CCC(CO)CC1=O,NC(=O)N1C[CH]C(CO)CC1=O + [H],413
tert-butyl,CC(C)(C)N1CCC(CO)CC1=O,CC(C)(C)N1C[CH]C(CO)CC1=O + [H],413
phenyl,O=C1CC(CO)CCN1c1ccccc1,O=C1CC(CO)[CH]CN1c1ccccc1 + [H],415
methoxycarbonyl,COC(=O)N1CCC(CO)CC1=O,COC(=O)N1C[CH]C(CO)CC1=O + [H],415
dimethylamino,CN(C)N1CCC(CO)CC1=O,CN(C)N1C[CH]C(CO)CC1=O + [H],416
aminomethyl,NCN1CCC(CO)CC1=O,NCN1C[CH]C(CO)CC1=O + [H],416
ethyl,CCN1CCC(CO)CC1=O,CCN1C[CH]C(CO)CC1=O + [H],416
methylsulfonyl,CS(=O)(=O)N1CCC(CO)CC1=O,CS(=O)(=O)N1C[CH]C(CO)CC1=O + [H],417
benzyl,O=C1CC(CO)CCN1Cc1ccccc1,O=C1CC(CO)[CH]CN1Cc1ccccc1 + [H],418
formyl,O=CN1CCC(CO)CC1=O,O=CN1C[CH]C(CO)CC1=O + [H],418
hydroxymethyl,O=C1CC(CO)CCN1CO,O=C1CC(CO)[CH]CN1CO + [H],418
methyl,CN1CCC(CO)CC1=O,CN1C[CH]C(CO)CC1=O + [H],419
carboxy,O=C(O)N1CCC(CO)CC1=O,O=C(O)N1C[CH]C(CO)CC1=O + [H],419
cyano,N#CN1CCC(CO)CC1=O,N#CN1C[CH]C(CO)CC1=O + [H],419
vinyl,C=CN1CCC(CO)CC1=O,C=CN1C[CH]C(CO)CC1=O + [H],419
H,O=C1CC(CO)CCN1,O=C1CC(CO)[CH]CN1 + [H],420
ethynyl,C#CN1CCC(CO)CC1=O,C#CN1C[CH]C(CO)CC1=O + [H],420
methylthio,CSN1CCC(CO)CC1=O,CSN1C[CH]C(CO)CC1=O + [H],420
mercapto,O=C1CC(CO)CCN1S,O=C1CC(CO)[CH]CN1S + [H],420
cyclopropyl,O=C1CC(CO)CCN1C1CC1,O=C1CC(CO)[CH]CN1C1CC1 + [H],420
trifluoromethyl,O=C1CC(CO)CCN1C(F)(F)F,O=C1CC(CO)[CH]CN1C(F)(F)F + [H],420
amino,NN1CCC(CO)CC1=O,NN1C[CH]C(CO)CC1=O + [H],421
acetamido,CC(=O)NN1CCC(CO)CC1=O,CC(=O)NN1C[CH]C(CO)CC1=O + [H],421
hydroxy,O=C1CC(CO)CCN1O,O=C1CC(CO)[CH]CN1O + [H],421
methoxy,CON1CCC(CO)CC1=O,CON1C[CH]C(CO)CC1=O + [H],421
chloro,O=C1CC(CO)CCN1Cl,O=C1CC(CO)[CH]CN1Cl + [H],422
bromo,O=C1CC(CO)CCN1Br,O=C1CC(CO)[CH]CN1Br + [H],422
acetoxy,CC(=O)ON1CCC(CO)CC1=O,CC(=O)ON1C[CH]C(CO)CC1=O + [H],422
fluoro,O=C1CC(CO)CCN1F,O=C1CC(CO)[CH]CN1F + [H],422
nitro,O=C1CC(CO)CCN1[N+](=O)[O-],O=C1CC(CO)[CH]CN1[N+](=O)[O-] + [H],424